Tautomers, calculated (gas phase, 298.15 K, from a machine-learned potential, ±0.4 kcal/mol):

tautomer A,tautomer B,ΔH (A to B) (kcal/mol),ΔG (A to B) (kcal/mol),B at equilibrium (%)
NCC=CC[N+](=O)[O-],NCC=CC=[N+]([O-])O,6.2,6.5,<1
CSCC=NCC=O,CSCC=NC=CO,-0.3,-0.1,53
CN(C)c1cscc1O,CN(C)C1=CSCC1=O,0.3,0.0,51
CS(=O)(=O)CC(=O)CS,CS(=O)(=O)CC(O)C=S,12.5,13.0,<1
CS(=O)(=O)CC(=O)CS,CS(=O)(=O)CC(O)=CS,5.3,5.8,<1
CS(=O)(=O)CC(=O)CS,CS(=O)(=O)C=C(O)CS,4.4,4.9,<1